# Geometry, computed (gas phase, Å, at the energy minimum)

40
C15H21N3O
H 1.86 -0.12 3.59
H 0.90 0.51 4.91
H -0.10 -5.42 -4.00
C -0.19 0.25 3.07
N 0.38 -3.88 -2.74
H 1.05 3.00 -0.46
C -1.39 0.06 0.90
H 2.07 3.11 1.70
H 0.62 -0.44 -1.28
C -0.77 -0.41 -2.85
H -0.99 0.93 3.38
H 2.47 2.24 4.00
H 0.07 1.93 -2.32
C -0.23 1.53 -1.35
H -1.69 -4.01 -5.38
C -0.63 -1.88 -3.20
N 0.19 -2.60 -2.44
H -2.36 -0.58 -0.90
C -0.35 0.01 -1.46
H -1.20 1.98 -1.13
H -1.95 1.00 0.83
H -0.30 2.46 1.44
C 0.82 1.94 -0.31
C -1.35 -0.61 -0.47
N -1.33 -2.32 -4.26
H 1.74 1.40 -0.54
H -1.97 -0.58 1.56
C -0.27 -4.38 -3.78
C -1.14 -3.60 -4.54
C 1.08 0.60 3.84
C 1.75 2.11 1.97
H -1.10 -1.67 -0.35
C -0.04 0.36 1.55
H -0.52 -0.76 3.32
H 0.80 2.72 3.80
H 0.70 -0.40 1.23
O -1.22 0.35 -3.68
H 2.55 1.43 1.67
C 1.55 2.00 3.48
C 0.49 1.75 1.17

Structure: O=C(c1nccnn1)C1CC[C@@H]2CCCC[C@H]2CC1

40
C15H21N3O
H -0.42 1.10 1.16
H -2.61 0.27 -0.76
H 4.15 2.92 -3.66
H -2.30 -1.62 3.32
H -2.61 0.11 3.31
C 2.91 1.60 -4.84
H -2.08 1.46 1.51
H -1.05 0.33 -2.47
N 2.40 2.43 -2.69
H 1.12 -0.53 1.59
C -1.76 0.91 -0.53
C 0.66 -1.48 1.85
H -1.39 -1.96 -0.93
C -1.88 -0.65 3.02
C 0.44 -1.51 3.36
H 1.07 -0.24 -0.42
C -1.44 0.77 0.96
C 3.23 2.37 -3.72
C -0.63 0.58 -1.50
H -2.66 -0.96 1.07
N 0.97 0.93 -3.87
C -0.43 -1.78 -0.43
N 1.80 0.89 -4.91
H 0.07 -2.49 3.66
H 0.17 -2.67 -0.60
C 1.29 1.70 -2.83
H 0.79 -0.95 -1.98
C -1.71 -0.64 1.50
H -0.74 -0.48 4.85
H -2.08 1.93 -0.74
H 1.39 -1.36 3.88
C -0.57 -0.44 3.77
O 0.24 2.78 -1.03
C 0.29 -0.60 -1.09
H -0.16 0.55 3.54
C 0.27 1.78 -1.71
H 3.56 1.55 -5.70
H -1.05 -2.65 1.40
C -0.65 -1.68 1.09
H 1.37 -2.26 1.55

Structure: O=C(c1nccnn1)[C@H]1CC[C@H]2CCCC[C@H]2CC1

29
C11H10BrFN4O2
O 2.66 -3.56 -1.03
N -0.11 -0.00 -1.06
N -2.66 3.78 -0.31
C -0.62 -1.28 0.96
H 1.76 -0.17 2.75
Br -2.52 -0.95 1.05
H 2.73 -4.43 -0.62
C 2.09 -1.55 -0.35
C -0.78 0.79 -3.11
F -0.09 1.04 1.05
C 0.06 -1.46 2.31
C 1.52 -1.00 2.08
H -2.68 4.87 -2.14
N -0.80 0.67 -4.26
C -2.05 2.57 -0.05
H -0.43 -0.83 3.05
C -2.39 4.02 -1.55
O -1.67 3.07 -2.16
H 2.22 0.38 0.51
C -1.43 2.13 -1.18
H -2.11 2.09 0.90
H 2.23 -1.80 2.26
C 0.15 -0.12 0.32
N 2.22 -2.76 0.03
H -0.50 -2.15 0.32
C -0.73 0.94 -1.66
C 1.61 -0.52 0.62
H -0.01 -2.49 2.64
H 2.30 -1.27 -1.37

Structure: N#C/C(=N/[C@@]1(F)[C@H](Br)CC[C@H]1/C=N/O)c1cnco1

29
C11H10BrFN4O2
F 1.42 -0.55 -0.41
C 0.17 1.75 0.56
C -1.96 -1.82 -0.03
H 0.68 -2.43 1.04
H 3.01 0.49 0.91
H -0.21 -2.22 -1.25
C -1.41 -1.92 1.41
H -1.54 -2.90 1.85
C -0.77 -1.35 -0.90
C -1.16 -0.53 -2.09
C 3.14 3.59 0.47
N 3.78 2.49 0.68
C 2.79 1.53 0.73
N -1.60 -1.00 -3.19
C 1.58 2.12 0.53
O 1.81 3.47 0.37
H -2.76 -1.09 -0.08
O -1.67 -2.40 -3.15
C -0.71 2.87 0.86
H -2.34 -2.77 -0.40
C 0.07 -1.57 1.29
N -1.42 3.76 1.08
C 0.13 -0.62 0.09
H 3.55 4.58 0.36
H -1.90 -1.20 2.06
H -1.98 -2.61 -4.04
H -1.11 0.55 -2.05
N -0.44 0.63 0.42
Br 0.85 -0.84 2.90

Structure: N#C/C(=N/[C@]1(F)[C@H](/C=N\O)CC[C@@H]1Br)c1cnco1